Conformers, computed (isolated molecules, atoms numbered as in the SMILES, hydrogens last, from a machine-learned potential, ±0.4 kJ/mol)

**CO[C@]1([C@H](O/C=N/O)N2CCCC2)CNC[C@H]2C[C@H](O)C[C@H]21**

| conformer | shape | energy above the lowest (kJ/mol) |
| --- | --- | --- |
| 1 | C1-O2-C3-C4 -86°; O2-C3-C4-O5 -167°; C3-C4-O5-C6 164°; C4-O5-C6-N7 140°; C6-N7-O8-H28 -179°; O2 on C3 axial; C4 on C3 equatorial; C18 on C17 equatorial; C21 on C22 axial | 0.0 |
| 2 | C1-O2-C3-C4 66°; O2-C3-C4-O5 -79°; C3-C4-O5-C6 135°; C4-O5-C6-N7 -7°; C6-N7-O8-H28 179°; O2 on C3 axial; C4 on C3 equatorial; C18 on C17 equatorial; C21 on C22 axial | 4.2 |
| 3 | C1-O2-C3-C4 -78°; O2-C3-C4-O5 -61°; C3-C4-O5-C6 86°; C4-O5-C6-N7 -166°; C6-N7-O8-H28 -178°; O2 on C3 axial; C4 on C3 equatorial; C18 on C17 equatorial; C21 on C22 axial | 6.8 |
| 4 | C1-O2-C3-C4 -86°; O2-C3-C4-O5 -168°; C3-C4-O5-C6 125°; C4-O5-C6-N7 179°; C6-N7-O8-H28 -179°; O2 on C3 axial; C4 on C3 equatorial; C18 on C17 equatorial; C21 on C22 axial | 7.1 |
| 5 | C1-O2-C3-C4 -73°; O2-C3-C4-O5 -64°; C3-C4-O5-C6 115°; C4-O5-C6-N7 4°; C6-N7-O8-H28 180° | 26.9 |

**CC(C)(C)c1cccc(NC(=O)CC(=O)O)c1**

| conformer | shape | energy above the lowest (kJ/mol) |
| --- | --- | --- |
| 1 | C1-C2-C5-C6 0°; C8-C9-N10-C11 179°; C9-N10-C11-O12 0°; N10-C11-C13-C14 5°; C11-C13-C14-O15 -6°; hydrogen bond N10-H···O15 1.89 Å | 0.0 |
| 2 | C1-C2-C5-C6 180°; C8-C9-N10-C11 0°; C9-N10-C11-O12 0°; N10-C11-C13-C14 3°; C11-C13-C14-O15 -3°; hydrogen bond N10-H···O15 1.89 Å | 1.3 |
| 3 | C1-C2-C5-C6 -120°; C8-C9-N10-C11 1°; C9-N10-C11-O12 -1°; N10-C11-C13-C14 -29°; C11-C13-C14-O15 38°; hydrogen bond N10-H···O15 1.94 Å | 1.5 |
| 4 | C1-C2-C5-C6 -121°; C8-C9-N10-C11 175°; C9-N10-C11-O12 2°; N10-C11-C13-C14 -145°; C11-C13-C14-O15 153°; hydrogen bond O16-H···O12 1.73 Å | 4.1 |
| 5 | C1-C2-C5-C6 -119°; C8-C9-N10-C11 6°; C9-N10-C11-O12 -2°; N10-C11-C13-C14 145°; C11-C13-C14-O15 -152°; hydrogen bond O16-H···O12 1.73 Å | 5.8 |